Reaction enthalpies from bond strengths, calculated (isolated molecules, 298.15 K, bond dissociation enthalpies in kJ/mol, machine-learned potential, ±2 kJ/mol):

CC(=O)C1(CO)CN1 + methane (C) → methanol (CO) + CC(=O)C1(C)CN1; broken O-C in CC(=O)C1(CO)CN1 394.6, C-H in methane (C) 438.0; formed O-C in methanol (CO) 384.1, C-H in CC(=O)C1(C)CN1 418.3; ΔH 832.6 - 802.4 = 30.2 kJ/mol